Conformers, computed (isolated molecules, atoms numbered as in the SMILES, hydrogens last, ±0.1 kcal/mol)

**CC(C)(C)/C=C/c1cccc([N+](=O)[O-])c1**

conformer: shape | energy above the lowest (kcal/mol)
- 1: C1-C2-C5-C6 0°; C5-C6-C7-C8 -166°; C10-C11-N12-O13 0° | 0.00
- 2: C1-C2-C5-C6 -121°; C5-C6-C7-C8 8°; C10-C11-N12-O13 1° | 0.16
- 3: C1-C2-C5-C6 -121°; C5-C6-C7-C8 -17°; C10-C11-N12-O13 -178° | 0.16

**OCCSCO**

- 1: H7-O1-C2-C3 68°; O1-C2-C3-S4 -76°; C2-C3-S4-C5 68°; C3-S4-C5-O6 -79°; S4-C5-O6-H14 -53°; hydrogen bond O1-H···O6 1.87 Å | 0.00
- 2: H7-O1-C2-C3 -64°; O1-C2-C3-S4 57°; C2-C3-S4-C5 -102°; C3-S4-C5-O6 -68°; S4-C5-O6-H14 -55° | 2.10
- 3: H7-O1-C2-C3 -62°; O1-C2-C3-S4 73°; C2-C3-S4-C5 -78°; C3-S4-C5-O6 83°; S4-C5-O6-H14 -176°; hydrogen bond O1-H···O6 1.89 Å | 2.19
- 4: H7-O1-C2-C3 -179°; O1-C2-C3-S4 -76°; C2-C3-S4-C5 62°; C3-S4-C5-O6 46°; S4-C5-O6-H14 -81°; hydrogen bond O6-H···O1 2.02 Å | 2.59
- 5: H7-O1-C2-C3 173°; O1-C2-C3-S4 -67°; C2-C3-S4-C5 89°; C3-S4-C5-O6 68°; S4-C5-O6-H14 54° | 3.02

**COCC(C)(C)[N+](=O)[O-]**

- 1: C1-O2-C3-C4 -172°; O2-C3-C4-C5 -57°; C3-C4-N7-O8 -130° | 0.00
- 2: C1-O2-C3-C4 180°; O2-C3-C4-C5 63°; C3-C4-N7-O8 -88° | 1.12
- 3: C1-O2-C3-C4 -82°; O2-C3-C4-C5 -45°; C3-C4-N7-O8 -127° | 1.13

**NC(=O)c1cnnc(F)n1**

- 1: H11-N1-C2-O3 0°; N1-C2-C4-C5 180° | 0.00
- 2: H11-N1-C2-O3 9°; N1-C2-C4-C5 -37° | 7.66

**C#Cc1nc(OC)c[nH]1**

conformer: shape; energy above the lowest (kcal/mol)
- 1: N4-C5-O6-C7 0°; 0.00
- 2: N4-C5-O6-C7 179°; 1.55

**CC(=O)N[C@](N)(C#N)CBr**

conformer: shape | energy above the lowest (kcal/mol)
- 1: C1-C2-N4-C5 -170°; C2-N4-C5-N6 -60°; N4-C5-N6-H15 -65°; N4-C5-C9-Br10 53°; hydrogen bond N6-H···O3 2.19 Å | 0.00
- 2: C1-C2-N4-C5 -171°; C2-N4-C5-N6 175°; N4-C5-N6-H15 83°; N4-C5-C9-Br10 -62° | 1.07
- 3: C1-C2-N4-C5 177°; C2-N4-C5-N6 177°; N4-C5-N6-H15 165°; N4-C5-C9-Br10 -179° | 1.10
- 4: C1-C2-N4-C5 171°; C2-N4-C5-N6 -54°; N4-C5-N6-H15 -178°; N4-C5-C9-Br10 179°; hydrogen bond N6-H···O3 2.23 Å | 1.71
- 5: C1-C2-N4-C5 -179°; C2-N4-C5-N6 -59°; N4-C5-N6-H15 63°; N4-C5-C9-Br10 57°; hydrogen bond N6-H···O3 2.19 Å | 1.78